## Conformers of CN1CCNCC1, calculated (gas phase, atoms numbered as in the SMILES, hydrogens last, machine-learned potential, ±0.1 kcal/mol)

conformer,shape,ΔE (kcal/mol)
1,C1 on N2 equatorial,0.00
2,differs in other angles,6.51